# Geometry, computed (gas phase, Å, at the energy minimum)

## COc1ccc(CC(=O)/C=C(\O)CO)cc1, C12H14O4

30
COc1ccc(CC(=O)/C=C(\O)CO)cc1 C12H14O4
C 3.493 3.026 -1.451
O 2.160 2.862 -1.893
C 1.580 1.654 -1.664
C 0.271 1.512 -2.124
C -0.403 0.316 -1.937
C 0.206 -0.763 -1.293
C -0.533 -2.053 -1.044
C -0.853 -2.220 0.426
O -0.383 -3.175 1.057
C -1.696 -1.226 1.050
C -1.997 -1.318 2.370
O -1.557 -2.294 3.153
C -2.851 -0.331 3.111
O -3.211 0.797 2.351
C 1.511 -0.605 -0.839
C 2.205 0.589 -1.019
H 3.568 2.912 -0.368
H 4.161 2.312 -1.937
H 3.778 4.035 -1.729
H -0.197 2.346 -2.626
H -1.417 0.216 -2.301
H 0.054 -2.916 -1.352
H -1.471 -2.052 -1.604
H -2.097 -0.410 0.472
H -1.014 -2.882 2.568
H -2.328 -0.062 4.032
H -3.777 -0.827 3.399
H -2.420 1.311 2.180
H 2.001 -1.427 -0.332
H 3.218 0.672 -0.657

Rotational constants (GHz): 0.837, 0.256, 0.228

## CCCCc1cccc(CN)c1, C11H17N

29
CCCCc1cccc(CN)c1 C11H17N
C -0.754 -3.527 1.700
C -0.720 -2.393 0.685
C -1.931 -1.481 0.806
C -1.945 -0.343 -0.219
C -0.792 0.609 -0.048
C -0.781 1.517 1.013
C 0.300 2.369 1.204
C 1.386 2.325 0.336
C 1.396 1.432 -0.733
C 2.535 1.427 -1.722
N 2.347 2.307 -2.879
C 0.303 0.582 -0.908
H -1.655 -4.130 1.580
H -0.752 -3.134 2.717
H 0.106 -4.186 1.595
H -0.681 -2.804 -0.328
H 0.192 -1.807 0.817
H -1.964 -1.056 1.813
H -2.842 -2.074 0.687
H -1.920 -0.765 -1.226
H -2.883 0.208 -0.127
H -1.624 1.555 1.691
H 0.297 3.065 2.031
H 2.231 2.985 0.490
H 2.691 0.415 -2.097
H 3.455 1.728 -1.221
H 2.197 3.255 -2.557
H 1.499 2.044 -3.365
H 0.309 -0.123 -1.733

Rotational constants (GHz): 1.505, 0.472, 0.425

## C=C(C)[C@H](N)COC(C)=O, C7H13NO2

23
C=C(C)[C@H](N)COC(C)=O C7H13NO2
C 2.060 0.107 2.401
C 1.624 -0.447 1.268
C 2.526 -1.219 0.350
C 0.172 -0.316 0.874
N -0.422 -1.643 0.715
C 0.042 0.426 -0.439
O -1.366 0.578 -0.690
C -1.673 1.220 -1.833
C -3.158 1.318 -2.014
O -0.844 1.650 -2.592
H 1.391 0.656 3.050
H 3.095 0.026 2.704
H 2.659 -0.698 -0.600
H 2.095 -2.192 0.124
H 3.507 -1.355 0.800
H -0.332 0.285 1.640
H -0.417 -2.128 1.603
H -1.389 -1.546 0.434
H 0.486 -0.136 -1.259
H 0.506 1.410 -0.385
H -3.374 1.859 -2.928
H -3.586 0.319 -2.062
H -3.601 1.827 -1.161

Rotational constants (GHz): 2.839, 0.610, 0.575